**Computed conformers of Nc1ccc(/C=N/OC(=O)COC(F)(F)F)cc1 (gas phase, atoms numbered as in the SMILES, hydrogens last, from a machine-learned potential, ±0.4 kJ/mol)**

{"conformer": "1", "shape": "H19-N1-C2-C3 -159°; C4-C5-C6-N7 2°; C6-N7-O8-C9 -176°; N7-O8-C9-O10 -180°; O8-C9-C11-O12 -179°", "relative_energy_kj_per_mol": 0.0}
{"conformer": "2", "shape": "H19-N1-C2-C3 159°; C4-C5-C6-N7 1°; C6-N7-O8-C9 -180°; N7-O8-C9-O10 180°; O8-C9-C11-O12 -179°", "relative_energy_kj_per_mol": 0.0}
{"conformer": "3", "shape": "H19-N1-C2-C3 -25°; C4-C5-C6-N7 180°; C6-N7-O8-C9 -172°; N7-O8-C9-O10 0°; O8-C9-C11-O12 -11°", "relative_energy_kj_per_mol": 2.6}
{"conformer": "4", "shape": "H19-N1-C2-C3 25°; C4-C5-C6-N7 1°; C6-N7-O8-C9 178°; N7-O8-C9-O10 -2°; O8-C9-C11-O12 176°", "relative_energy_kj_per_mol": 3.0}
{"conformer": "5", "shape": "H19-N1-C2-C3 -24°; C4-C5-C6-N7 1°; C6-N7-O8-C9 -180°; N7-O8-C9-O10 0°; O8-C9-C11-O12 -180°", "relative_energy_kj_per_mol": 3.7}